Computed electron affinities of radicals (gas phase, 298.15 K, machine-learned potential, ±2 kJ/mol):

radical: anion; electron affinity (kJ/mol)
O=C[C]1CC(C=O)CO1: O=C[C-]1CC(C=O)CO1; 149.1
O=C[C]1COC(CO)C1: O=C[C-]1COC(CO)C1; 193.8
O=C[C]1COC(O)C1: O=C[C-]1COC(O)C1; 195.9
O=C[C]1COC(S)C1: O=C[C-]1COC(S)C1; 202.8
O=C[C]1COC(C=O)C1: O=C[C-]1COC(C=O)C1; 209.5
[O]CC1CC(C=O)CO1: O=CC1COC(C[O-])C1; 226.7
[O]C1COC(ON=O)C1: O=NOC1CC([O-])CO1; 242.3
O=CC1COC([S])C1: O=CC1COC([S-])C1; 248.7
[O]C1CC(C=O)CO1: O=CC1COC([O-])C1; 264.6